Computed electron affinities of radicals (isolated molecules, 298.15 K, machine-learned potential, ±2 kJ/mol)

| radical | anion | electron affinity (kJ/mol) |
| --- | --- | --- |
| C#CCN(C)C(=O)[CH]OC | C#CCN(C)C(=O)[CH-]OC | 135.8 |
| [C]#CCN(C)C(=O)COC | [C-]#CCN(C)C(=O)COC | 329.9 |